**Reaction energies (computed, gas phase, 298.15 K, machine-learned potential, ±3 kJ/mol)**

reaction	heat of reaction (kJ/mol)	Gibbs energy of reaction (kJ/mol)
COC1(Cl)CC(CN)OC1=O + hydrogen chloride (Cl) ⇌ COC1CC(CN)OC1=O + chlorine (ClCl)	131.9	129.9
COC1C(=O)OC(CN)C1Cl + hydrogen chloride (Cl) ⇌ COC1CC(CN)OC1=O + chlorine (ClCl)	120.5	118.3